Deprotonation enthalpies (calculated, gas phase, 298.15 K, ±0.6 kcal/mol)

OCc1cccc(C=CCCl)c1:

ion formed: atom; deprotonation enthalpy (kcal/mol)
[O-]Cc1cccc(C=CCCl)c1: O; 364.9

Oc1cccc(C=CCC(F)(F)F)c1:

[O-]c1cccc(C=CCC(F)(F)F)c1: O; 343.0